Geometry (calculated, isolated molecules, Å, at the energy minimum)

COB(OCF)c1ccc(C#N)c(B(O)O)c1, C9H10B2FNO4

27
COB(OCF)c1ccc(C#N)c(B(O)O)c1
H 0.3509 -0.6485 1.3298
N -4.8942 1.2886 0.8441
H -2.7603 1.4305 -1.8794
C -1.6087 0.1095 1.0551
O -3.1956 -0.0733 3.1367
O -0.9803 -0.7687 3.3027
O 2.7119 -0.3067 -0.4578
B -1.9866 -0.2433 2.5472
H 2.6287 -0.7801 1.5498
C 0.1341 0.0895 -0.6806
C -3.8171 1.0384 0.4957
H -1.2818 -0.9605 4.1933
C 2.8312 0.0726 0.9049
C -0.7739 0.6653 -1.5788
C -2.0644 0.9804 -1.1861
C 2.8986 -0.8645 -3.0954
O 1.6782 -0.5175 -2.5364
H 3.7226 -0.3372 -2.6208
C -0.3117 -0.1798 0.6173
F 3.1142 -2.2083 -2.9198
H -0.4633 0.8591 -2.5957
H 2.1535 0.8865 1.1546
B 1.5778 -0.2631 -1.1892
H 2.8431 -0.6747 -4.1632
C -2.4723 0.7039 0.1198
H 3.8560 0.3967 1.0599
H -3.8904 0.3053 2.5924

Rotational constants (GHz): 0.866, 0.234, 0.195

CC(=O)Oc1ccc2ccc([N+](=O)[O-])cc2n1, C11H8N2O4

25
CC(=O)Oc1ccc2ccc([N+](=O)[O-])cc2n1
O 0.3393 2.2257 2.9778
H -0.3748 4.8796 1.6020
H -0.1750 -3.6858 0.1957
O 1.8449 -1.1555 -4.4358
H -1.8591 4.3708 2.3908
N 1.5846 -2.1370 -3.7585
O -0.9090 2.3589 1.0995
C 0.0814 -2.8411 -0.4288
C 0.7347 -0.6317 -2.0348
C -0.1828 -1.5333 0.0399
C 0.1465 -0.4217 -0.7696
H -0.3941 4.6595 3.3692
C -0.3666 2.8629 2.2492
C -1.0020 0.0165 1.6813
C -0.6226 1.0442 0.7824
C 0.6534 -3.0410 -1.6576
C 0.9706 -1.9168 -2.4404
O 1.7954 -3.2941 -4.0926
N -0.0798 0.8681 -0.3789
C -0.7751 4.2904 2.4245
H 0.9884 0.2109 -2.6580
H -1.4452 0.2675 2.6316
C -0.7757 -1.2728 1.3010
H -1.0434 -2.0973 1.9474
H 0.8660 -4.0268 -2.0378

Rotational constants (GHz): 1.308, 0.218, 0.193

F[C@H]1CCC[C@H]1C(F)(F)F, C6H8F4

18
F[C@H]1CCC[C@H]1C(F)(F)F
H 1.7302 0.0409 -1.3030
H 0.9046 1.0805 0.7585
H -0.5847 0.4031 -2.5661
F 1.1907 -0.4492 2.7302
H -1.3091 0.5544 1.6147
F 0.4300 -1.4826 -1.2477
H -2.3294 -0.0108 -0.9888
H -1.9876 1.6051 -0.4082
C -0.9854 0.0203 0.7255
C 0.7211 -0.1548 -0.9472
C -0.3524 0.7254 -1.5541
F 0.9201 -2.1105 1.3936
C 0.5338 0.0753 0.5454
C -1.5479 0.6255 -0.5818
H 0.0238 1.7474 -1.6067
H -1.2936 -1.0181 0.8263
F 2.6221 -0.8120 1.1579
C 1.3138 -0.8400 1.4515

Rotational constants (GHz): 2.261, 1.023, 0.895

F[C@H]1CCC[C@@H]1C(F)(F)F, C6H8F4

18
F[C@H]1CCC[C@@H]1C(F)(F)F
H -0.2988 -1.8390 0.1332
H 0.9995 -1.0638 -1.7009
C 0.5716 -0.2538 -1.1168
F -2.1728 0.7143 -0.6046
H 0.1586 1.9417 0.4398
C 1.6135 0.5337 -0.3163
C 0.7881 1.1342 0.8188
F -2.7092 -1.1062 0.4133
H 2.3659 -0.1393 0.0944
F -2.1092 -1.1671 -1.6553
H 1.3704 1.5100 1.6567
H 0.0572 0.4141 -1.8079
C -1.8569 -0.5859 -0.4775
F 0.6212 -0.8707 2.0646
H 2.1227 1.2822 -0.9189
C -0.4248 -0.7750 -0.0589
H -0.9908 0.2845 1.7976
C -0.1063 -0.0138 1.2388

Rotational constants (GHz): 2.095, 1.029, 0.881

Cc1cocc1CCO, C7H10O2

19
Cc1cocc1CCO
C -1.6460 0.1048 1.3570
H 1.6660 0.5115 1.6158
H 3.0732 0.2273 0.5942
C -0.1642 -0.3425 -0.6000
C 1.5683 0.6188 -1.6227
H -0.8477 0.6474 1.8739
H 2.0683 -1.1233 1.1126
C -1.0441 -0.9552 0.4394
H 2.4846 1.0544 -1.9773
C -0.5009 -0.0046 -1.8712
C 2.0484 -0.0834 0.7864
O 0.5420 0.5824 -2.5154
H -1.9664 1.3543 -0.0798
H -1.4006 -0.1340 -2.4456
C 1.2066 0.0759 -0.4351
H -1.8574 -1.5044 -0.0352
H -0.4730 -1.6647 1.0422
O -2.4821 1.0009 0.6509
H -2.2750 -0.3656 2.1099

Rotational constants (GHz): 2.465, 1.284, 0.980

CC[C@H]1CCC[C@H]([C@H](C)C/C=N/c2ccns2)C1, C15H24N2S

42
CC[C@H]1CCC[C@H]([C@H](C)C/C=N/c2ccns2)C1
H -1.5575 3.6200 -2.7296
H -3.1772 2.3192 -1.3242
H -2.1403 0.1595 -1.3556
H -2.2987 0.6921 0.3105
H 3.1028 -6.9582 3.5950
H -2.3948 2.9838 0.9065
H -0.6513 -0.4845 2.0453
H -3.4089 4.7126 -0.6337
H -0.2557 -1.4710 -0.8182
H -2.2585 5.4017 0.5094
C 0.4663 0.9883 -1.7351
H 1.8098 -0.4171 1.1771
H 0.6704 2.5948 -3.1561
H 0.5511 3.1243 -1.4928
C -0.2644 0.6351 -0.4364
H -1.7904 5.1581 -1.1659
H 0.1031 1.2976 0.3577
C -1.8720 3.3293 0.0108
H -0.4958 -2.1831 1.6157
H 1.5804 -3.1669 -0.1960
C 1.8363 -2.4428 0.5878
C 2.6679 -4.8597 3.0327
N 3.3557 -6.5558 1.5877
H 0.1579 0.2743 -2.5082
C 0.1557 2.4034 -2.2133
H -0.8138 3.3703 0.2763
C -1.3438 2.6072 -2.3862
C 2.6780 -4.1690 1.8471
H -1.8652 -1.2569 1.0217
C 3.0427 -6.2056 2.8218
H -1.7003 1.9312 -3.1693
C 1.5103 -1.0162 0.3158
H 2.1109 -0.7041 -0.5408
H 2.4068 -4.4176 3.9801
H 1.5444 0.8810 -1.6169
C -0.8014 -1.2070 1.2401
C -1.7656 0.8826 -0.6213
S 3.1843 -5.2481 0.6004
C -2.1061 2.2986 -1.0970
C -2.3581 4.7289 -0.3412
N 2.3676 -2.8209 1.6850
C 0.0175 -0.8090 0.0136

Rotational constants (GHz): 1.298, 0.111, 0.107